Isomers of C12H14FN5O4S2 (calculated, isolated molecules, 298.15 K, ±1.4 kJ/mol):

isomer	relative enthalpy (kJ/mol)
CS(=O)(=O)c1cccc(N/C=N\O)c1SC[C@](O)(F)n1ccnn1	0
CS(=O)(=O)c1cccc(N/C=N/O)c1SC[C@](O)(F)n1ccnn1	18